**Conformers of c1coc(-c2ncccc2-c2cccs2)c1, calculated (isolated molecules, atoms numbered as in the SMILES, hydrogens last, from a machine-learned potential, ±0.4 kJ/mol)**

| conformer | shape | energy above the lowest (kJ/mol) |
| --- | --- | --- |
| 1 | O3-C4-C5-N6 151°; C9-C10-C11-C12 126° | 0.0 |
| 2 | O3-C4-C5-N6 -159°; C9-C10-C11-C12 -113° | 0.5 |
| 3 | O3-C4-C5-N6 -18°; C9-C10-C11-C12 -73° | 2.3 |